Conformers, computed (gas phase, atoms numbered as in the SMILES, hydrogens last, ±0.4 kJ/mol)

CC(=O)O/C=C/C=C/C#N

conformer: shape | relative energy (kJ/mol)
1: C1-C2-O4-C5 -180°; C2-O4-C5-C6 -180°; C5-C6-C7-C8 -180° | 0.0
2: C1-C2-O4-C5 180°; C2-O4-C5-C6 0°; C5-C6-C7-C8 -180° | 12.6
3: C1-C2-O4-C5 -178°; C2-O4-C5-C6 180°; C5-C6-C7-C8 -29° | 13.9
4: C1-C2-O4-C5 179°; C2-O4-C5-C6 14°; C5-C6-C7-C8 38° | 27.0
5: C1-C2-O4-C5 1°; C2-O4-C5-C6 -178°; C5-C6-C7-C8 -180° | 28.9

CC(=O)O/C=C/C=C\C#N

1: C1-C2-O4-C5 180°; C2-O4-C5-C6 -180°; C5-C6-C7-C8 -180° | 0.0
2: C1-C2-O4-C5 -179°; C2-O4-C5-C6 6°; C5-C6-C7-C8 -179° | 16.2
3: C1-C2-O4-C5 -177°; C2-O4-C5-C6 -172°; C5-C6-C7-C8 22° | 17.1
4: C1-C2-O4-C5 -177°; C2-O4-C5-C6 -3°; C5-C6-C7-C8 -30° | 28.5

CC(=O)O/C=C\C=C/C#N

1: C1-C2-O4-C5 180°; C2-O4-C5-C6 180°; C5-C6-C7-C8 -180° | 0.0
2: C1-C2-O4-C5 -175°; C2-O4-C5-C6 169°; C5-C6-C7-C8 -40° | 12.3
3: C1-C2-O4-C5 2°; C2-O4-C5-C6 -173°; C5-C6-C7-C8 180° | 26.2

CC(=O)O/C=C\C=C\C#N

1: C1-C2-O4-C5 180°; C2-O4-C5-C6 180°; C5-C6-C7-C8 -180° | 0.0
2: C1-C2-O4-C5 179°; C2-O4-C5-C6 180°; C5-C6-C7-C8 -1° | 9.2
3: C1-C2-O4-C5 2°; C2-O4-C5-C6 -175°; C5-C6-C7-C8 180° | 29.2

CC(=O)O/C=C/C=C/C(C)(C)C

1: C1-C2-O4-C5 -180°; C2-O4-C5-C6 -180°; C5-C6-C7-C8 180°; C7-C8-C9-C10 0° | 0.0
2: C1-C2-O4-C5 -180°; C2-O4-C5-C6 -177°; C5-C6-C7-C8 37°; C7-C8-C9-C10 -1° | 12.2
3: C1-C2-O4-C5 -180°; C2-O4-C5-C6 2°; C5-C6-C7-C8 180°; C7-C8-C9-C10 0° | 14.0

CC(=O)O/C=C/C=C\C(C)(C)C

1: C1-C2-O4-C5 -180°; C2-O4-C5-C6 180°; C5-C6-C7-C8 -180°; C7-C8-C9-C10 180° | 0.0
2: C1-C2-O4-C5 -179°; C2-O4-C5-C6 -177°; C5-C6-C7-C8 -179°; C7-C8-C9-C10 -1° | 1.5
3: C1-C2-O4-C5 -180°; C2-O4-C5-C6 8°; C5-C6-C7-C8 180°; C7-C8-C9-C10 -180° | 12.3
4: C1-C2-O4-C5 179°; C2-O4-C5-C6 -7°; C5-C6-C7-C8 180°; C7-C8-C9-C10 -1° | 14.1
5: C1-C2-O4-C5 179°; C2-O4-C5-C6 176°; C5-C6-C7-C8 56°; C7-C8-C9-C10 -102° | 18.0